**Calculated conformers of C[Si](C)(C)C1([Si](C)(C)C)C[C@H](Cl)NCC[C@@H](CCO)[C@H]1Cl (gas phase, atoms numbered as in the SMILES, hydrogens last, ±0.4 kJ/mol)**

| conformer | shape | relative energy (kJ/mol) |
| --- | --- | --- |
| 1 | C1-Si2-C5-Si6 76°; Si2-C5-Si6-C7 77°; C15-C16-C17-C18 -150°; C16-C17-C18-O19 -65°; C17-C18-O19-H53 -176° | 0.0 |
| 2 | C1-Si2-C5-Si6 -173°; Si2-C5-Si6-C7 -39°; C15-C16-C17-C18 -178°; C16-C17-C18-O19 56°; C17-C18-O19-H53 173° | 0.6 |
| 3 | C1-Si2-C5-Si6 -69°; Si2-C5-Si6-C7 -82°; C15-C16-C17-C18 -71°; C16-C17-C18-O19 -61°; C17-C18-O19-H53 -75° | 18.0 |
| 4 | C1-Si2-C5-Si6 -39°; Si2-C5-Si6-C7 -157°; C15-C16-C17-C18 -71°; C16-C17-C18-O19 -68°; C17-C18-O19-H53 67° | 23.0 |
| 5 | C1-Si2-C5-Si6 38°; Si2-C5-Si6-C7 169°; C15-C16-C17-C18 64°; C16-C17-C18-O19 -171°; C17-C18-O19-H53 -175° | 24.4 |